Conformers, computed (gas phase, atoms numbered as in the SMILES, hydrogens last, from a machine-learned potential, ±0.1 kcal/mol):

**COC(=O)[C@H]1CO[C@H]2CCCCCC[C@@H]21**

conformer: shape | energy above the lowest (kcal/mol)
1: C1-O2-C3-O4 0°; O2-C3-C5-C6 92° | 0.00
2: C1-O2-C3-O4 0°; O2-C3-C5-C6 69° | 0.12
3: C1-O2-C3-O4 0°; O2-C3-C5-C6 -49° | 0.89
4: C1-O2-C3-O4 -1°; O2-C3-C5-C6 177° | 1.69

**COC(=O)[C@H]1CO[C@@H]2CCCCCC[C@H]21**

1: C1-O2-C3-O4 -2°; O2-C3-C5-C6 146° | 0.00
2: C1-O2-C3-O4 -2°; O2-C3-C5-C6 166° | 0.72
3: C1-O2-C3-O4 -1°; O2-C3-C5-C6 167° | 1.05
4: C1-O2-C3-O4 1°; O2-C3-C5-C6 -45° | 1.07
5: C1-O2-C3-O4 -2°; O2-C3-C5-C6 156° | 1.20

**CC(=O)NCSC(=O)CS(C)(=O)=O**

1: C1-C2-N4-C5 -165°; C2-N4-C5-S6 76°; N4-C5-S6-C7 67°; C5-S6-C7-O8 5°; S6-C7-C9-S10 112° | 0.00
2: C1-C2-N4-C5 173°; C2-N4-C5-S6 -82°; N4-C5-S6-C7 -70°; C5-S6-C7-O8 -2°; S6-C7-C9-S10 -115° | 0.25
3: C1-C2-N4-C5 168°; C2-N4-C5-S6 -67°; N4-C5-S6-C7 -58°; C5-S6-C7-O8 -15°; S6-C7-C9-S10 -85° | 0.35
4: C1-C2-N4-C5 172°; C2-N4-C5-S6 -83°; N4-C5-S6-C7 -67°; C5-S6-C7-O8 3°; S6-C7-C9-S10 112° | 0.46
5: C1-C2-N4-C5 176°; C2-N4-C5-S6 -83°; N4-C5-S6-C7 -68°; C5-S6-C7-O8 4°; S6-C7-C9-S10 105° | 3.84

**c1cncc(SCc2nnns2)c1**

1: C4-C5-S6-C7 -84°; C5-S6-C7-C8 -59°; S6-C7-C8-N9 110° | 0.00
2: C4-C5-S6-C7 -64°; C5-S6-C7-C8 -65°; S6-C7-C8-N9 -98° | 0.15
3: C4-C5-S6-C7 114°; C5-S6-C7-C8 -69°; S6-C7-C8-N9 -105° | 0.37
4: C4-C5-S6-C7 -91°; C5-S6-C7-C8 175°; S6-C7-C8-N9 128° | 1.97

**Nc1ccc(CC(O)(O)c2ccc(N)cc2)cc1**

1: H19-N1-C2-C3 -27°; C4-C5-C6-C7 -97°; C5-C6-C7-O8 52°; C6-C7-O8-H25 -49°; C6-C7-O9-H26 178° | 0.00
2: H19-N1-C2-C3 -155°; C4-C5-C6-C7 -97°; C5-C6-C7-O8 176°; C6-C7-O8-H25 56°; C6-C7-O9-H26 175° | 0.74
3: H19-N1-C2-C3 156°; C4-C5-C6-C7 -88°; C5-C6-C7-O8 63°; C6-C7-O8-H25 58°; C6-C7-O9-H26 176° | 1.16
4: H19-N1-C2-C3 -156°; C4-C5-C6-C7 -88°; C5-C6-C7-O8 -61°; C6-C7-O8-H25 50°; C6-C7-O9-H26 -50° | 2.12

**Cc1cc(NC(=O)c2cccnc2)nc(C(C)(C)C)n1**

1: C3-C4-N5-C6 -3°; C4-N5-C6-O7 -3°; N5-C6-C8-C9 159°; N14-C15-C16-C17 -4° | 0.00
2: C3-C4-N5-C6 -2°; C4-N5-C6-O7 -4°; N5-C6-C8-C9 -24°; N14-C15-C16-C17 1° | 0.95
3: C3-C4-N5-C6 176°; C4-N5-C6-O7 148°; N5-C6-C8-C9 152°; N14-C15-C16-C17 -93° | 5.00
4: C3-C4-N5-C6 13°; C4-N5-C6-O7 -155°; N5-C6-C8-C9 -148°; N14-C15-C16-C17 1° | 5.27
5: C3-C4-N5-C6 -9°; C4-N5-C6-O7 154°; N5-C6-C8-C9 -41°; N14-C15-C16-C17 -5° | 6.01